**Isomers (calculated, gas phase, 298.15 K)**

C8H13NO2 (±0.9 kJ/mol):

isomer: relative enthalpy (kJ/mol)
COCCC(=O)/N=C/C1CC1: 0
COCCC(=O)/N=C\C1CC1: 2

C11H12N6O4 (±4 kJ/mol):

CN(C)c1cc(Cc2nnno2)nc(/C(=N\O)C(=O)O)c1: 251
O=C(CN[C@H](/C=N\O)c1ccccc1NO)c1nnno1: 514
CC(=O)Nc1cc(C(N)=O)c([C@](C)(O)c2nnco2)nn1: 0
COc1c(O)c(Cn2ncc(CCO)n2)nc2onnc12: 251
CN[C@H]1OCC[C@]1(C#N)C(=O)NC(=O)Oc1cncnn1: 96
CNc1cccc([N+](=O)[O-])c1NC(=O)Nc1nonc1C: 355

C5H7BrO2 (±1.5 kJ/mol):

C[C@H]1C[C@H](Br)C(=O)O1: 0
C[C@H]1COC(=O)[C@@H]1Br: 13
O=C(/C=C/CBr)CO: 108
O=C[C@H]1C[C@@H](Br)CO1: 104
CC(=O)/C=C\[C@H](O)Br: 89
C#C[C@](O)(CBr)OC: 249
O=C(O)C[C@H]1C[C@H]1Br: 64
CC(=O)/C=C/OCBr: 126

C10H10BrNOS (±1 kJ/mol):

C[S@](=O)[C@@H](Br)Cc1ccc(C#N)cc1: 4
C[S@](=O)[C@H](Br)Cc1ccc(C#N)cc1: 0

C17H15N3O2 (±1.3 kJ/mol):

O[C@H](O[C@@H](c1ccccc1)c1cnnnc1)c1ccccc1: 0
O[C@H](O[C@H](c1ccccc1)c1cnnnc1)c1ccccc1: 3

C7H8N2O2 (±0.9 kJ/mol):

COc1cncc(/C=N\O)c1: 8
COc1cncc(/C=N/O)c1: 0

C9H10O2 (±2 kJ/mol):

O=c1ccoc(C2CCC2)c1: 24
OC/C=C/Oc1ccccc1: 0

C13H11FOS (±3 kJ/mol):

O=C[C@H](Cc1ccc(F)cc1)c1cccs1: 22
Fc1ccc(CO/C=C\c2cccs2)cc1: 83
O/C(=C\c1cccs1)Cc1ccc(F)cc1: 28
O=C(Cc1ccc(F)cc1)Cc1cccs1: 0
C[S@](=O)c1ccc(-c2ccc(F)cc2)cc1: 41